Geometry and vibrations of CP(C)[C@]1(Cl)CN[C@H](/C(=N\c2ccoc2)[N+](=O)[O-])[C@@H]1Br, C11H14BrClN3O3P (calculated, gas phase, Å, at the energy minimum)

34
CP(C)[C@]1(Cl)CN[C@H](/C(=N\c2ccoc2)[N+](=O)[O-])[C@@H]1Br C11H14BrClN3O3P
C 1.63 -2.68 -0.99
P 2.62 -1.34 -0.24
C 3.81 -1.01 -1.60
C 1.45 0.10 -0.48
Cl 0.99 0.35 -2.22
C 2.00 1.42 0.07
N 0.82 2.23 0.41
C -0.39 1.44 0.23
C -1.44 1.76 1.27
N -2.53 1.21 1.56
C -2.95 0.08 0.84
C -3.25 -1.20 1.42
C -3.69 -1.97 0.39
O -3.71 -1.26 -0.77
C -3.25 -0.02 -0.49
N -1.17 3.02 2.02
O -1.18 4.02 1.32
O -0.97 2.96 3.21
C 0.11 -0.01 0.25
Br 0.37 -0.62 2.09
H 1.26 -2.42 -1.98
H 2.27 -3.56 -1.07
H 0.79 -2.93 -0.34
H 4.35 -0.09 -1.40
H 4.54 -1.82 -1.60
H 3.34 -0.95 -2.58
H 2.64 1.91 -0.66
H 2.58 1.20 0.96
H 0.78 3.09 -0.11
H -0.84 1.60 -0.76
H -3.14 -1.48 2.45
H -4.02 -2.99 0.33
H -3.24 0.69 -1.30
H -0.58 -0.72 -0.20

Harmonic vibrations (cm^-1): 18, 34, 45, 50, 63, 73, 76, 105, 122, 144, 155, 159, 180, 192, 207, 223, 243, 248, 251, 284, 307, 325, 336, 396, 429, 430, 519, 554, 606, 619, 636, 653, 688, 694, 699, 730, 734, 748, 792, 818, 830, 833, 863, 869, 877, 884, 898, 919, 956, 969, 997, 1004, 1018, 1044, 1050, 1095, 1129, 1158, 1181, 1205, 1214, 1258, 1260, 1265, 1298, 1301, 1316, 1331, 1346, 1379, 1405, 1415, 1451, 1464, 1468, 1476, 1481, 1508, 1540, 1617, 1622, 1755, 3031, 3032, 3036, 3045, 3116, 3123, 3124, 3126, 3134, 3166, 3273, 3282, 3296, 3588
Zero-point energy: 657.4 kJ/mol
Entropy at 298.15 K (vibrations below 60 cm^-1 counted as 60): 637.1 J/(mol K)
Rotational constants (GHz): 0.313, 0.209, 0.178